Geometry and vibrations, calculated (gas phase, Å, at the energy minimum)

**CN1CC[C@H]2N[C@H]3CCCC[C@H]3[C@@H]2[C@H](CN[C@@H]2CCCN2)C1, C18H34N4**

Harmonic vibrations (cm^-1): 22, 39, 45, 69, 77, 88, 104, 124, 149, 159, 189, 202, 216, 219, 241, 253, 290, 296, 318, 345, 384, 395, 421, 447, 450, 462, 478, 507, 524, 559, 586, 614, 652, 680, 682, 722, 775, 787, 796, 807, 823, 852, 865, 879, 890, 902, 904, 914, 917, 924, 933, 938, 957, 972, 984, 990, 1028, 1038, 1044, 1055, 1061, 1064, 1080, 1091, 1098, 1099, 1101, 1121, 1122, 1128, 1142, 1147, 1151, 1159, 1161, 1186, 1203, 1214, 1225, 1229, 1234, 1239, 1251, 1268, 1271, 1274, 1292, 1300, 1310, 1313, 1319, 1326, 1330, 1333, 1337, 1356, 1357, 1362, 1365, 1375, 1378, 1385, 1386, 1390, 1395, 1400, 1403, 1409, 1418, 1423, 1432, 1446, 1460, 1461, 1481, 1483, 1485, 1486, 1490, 1494, 1498, 1501, 1504, 1506, 1510, 1513, 1520, 1524, 2909, 2919, 2921, 2926, 2935, 2943, 2964, 3005, 3005, 3017, 3020, 3024, 3033, 3050, 3051, 3056, 3060, 3061, 3063, 3069, 3071, 3073, 3077, 3082, 3082, 3085, 3090, 3094, 3104, 3123, 3125, 3509, 3515, 3535
Zero-point energy: 1365.8 kJ/mol
Entropy at 298.15 K (vibrations below 60 cm^-1 counted as 60): 615.2 J/(mol K)
Rotational constants (GHz): 0.346, 0.224, 0.157

56
C18H34N4
H 3.7573 -1.2293 1.2128
C -1.1045 2.2348 -2.4280
C 1.3491 -0.9191 3.4074
C -2.0167 1.3076 2.3170
H 0.3601 -0.6041 3.0800
N 2.3664 -0.3573 2.4984
H 1.0594 -0.6917 -5.1904
C -0.6090 1.7073 -1.0953
H -3.1466 -0.1424 -0.4296
H -3.9475 1.3117 1.3678
H -2.0775 2.3590 2.6104
C -1.1536 -0.1737 0.3751
N 1.7609 -1.5165 0.5337
C -1.1177 1.1820 1.0950
H 2.8074 -0.3630 -0.9003
H 3.5977 -2.7858 3.0286
H -1.3395 3.0603 0.2729
H -1.5332 0.7832 3.1468
H -1.2556 3.3164 -2.3641
H -2.7546 -1.3164 2.3558
H 1.8872 -2.3834 0.0258
H -2.5200 -1.7544 -0.1211
C -3.3003 -0.7166 1.6192
C 0.7231 -0.4511 -1.4542
H -1.3434 -0.1784 -1.7718
H 1.8475 1.1048 -2.4534
H 0.4162 2.0722 -0.9168
H 0.0093 0.5854 -5.8044
H 0.5344 -1.5055 -1.6845
C -0.1638 1.9645 -3.5943
H -0.5089 -0.8883 0.8859
N -1.4873 2.0933 0.0097
C -2.5720 -0.7402 0.2828
H 1.7506 0.5199 0.1891
H 1.9754 -0.4792 -3.1871
H 2.5901 -3.6166 1.8430
H -0.6748 2.2472 -4.5153
H -3.9714 0.7746 3.0436
H 1.6618 0.9755 -5.2895
C -3.4071 0.7215 2.1109
C 1.4697 -2.4608 3.3448
N 0.2573 0.5701 -3.7303
C 2.6827 -2.7093 2.4401
H -0.0792 1.3624 1.4169
C 1.8272 -0.3965 -0.3969
C -0.6142 0.1666 -1.0365
C 2.7480 -1.4380 1.5946
C 1.2646 0.2119 -2.7304
H 1.5054 -0.5271 4.4112
C 0.7795 0.3533 -5.0708
H 1.6000 -2.9029 4.3307
H -2.0784 1.7832 -2.6246
H -4.2916 -1.1614 1.5169
H 0.5722 -2.8884 2.9030
H 3.1829 -0.0860 3.0296
H 0.7248 2.6146 -3.5099

**CN1CC[C@H]2N[C@H]3CCCC[C@H]3[C@@H]2[C@@H](CN[C@@H]2CCCN2)C1, C18H34N4**

Harmonic vibrations (cm^-1): 9, 26, 39, 50, 61, 83, 103, 110, 150, 180, 190, 205, 221, 249, 255, 266, 283, 296, 325, 356, 378, 388, 414, 434, 462, 474, 490, 500, 539, 564, 591, 603, 622, 633, 649, 725, 736, 765, 778, 802, 814, 856, 860, 864, 880, 890, 900, 908, 916, 930, 940, 942, 952, 987, 989, 997, 1017, 1026, 1047, 1066, 1072, 1076, 1088, 1092, 1098, 1103, 1116, 1125, 1131, 1138, 1142, 1148, 1159, 1170, 1173, 1182, 1194, 1206, 1215, 1225, 1227, 1238, 1257, 1262, 1266, 1280, 1285, 1290, 1297, 1309, 1312, 1324, 1325, 1332, 1344, 1352, 1355, 1359, 1366, 1376, 1380, 1385, 1388, 1389, 1394, 1398, 1403, 1408, 1418, 1420, 1425, 1445, 1447, 1460, 1482, 1484, 1484, 1488, 1491, 1494, 1499, 1500, 1501, 1507, 1512, 1512, 1520, 1530, 2908, 2913, 2938, 2940, 2954, 2960, 2975, 2983, 3015, 3016, 3023, 3026, 3028, 3040, 3046, 3048, 3060, 3062, 3064, 3066, 3067, 3071, 3075, 3078, 3083, 3092, 3095, 3100, 3109, 3118, 3123, 3514, 3540, 3561
Zero-point energy: 1365.2 kJ/mol
Entropy at 298.15 K (vibrations below 60 cm^-1 counted as 60): 618.4 J/(mol K)
Rotational constants (GHz): 0.328, 0.208, 0.142

56
C18H34N4
H -4.0271 0.0286 1.7897
H 1.1735 0.9911 -0.4168
H 2.1109 -3.9082 1.0638
H 4.4154 3.8739 -0.7031
H -0.9406 -0.7939 -0.6232
C -3.7353 -0.1410 0.7383
H -1.6807 -1.2283 2.2572
C 0.2139 1.4730 -0.2298
H 1.6986 4.4703 -0.1294
C 0.6976 -1.5661 0.5601
H -0.4283 -2.8739 -1.5378
C 1.9878 3.2431 -1.8978
N -1.1369 -2.9393 1.1203
H 0.0966 0.7446 1.7607
H 2.3926 -2.1723 -0.6365
C 0.7846 -4.3843 -0.5863
C 3.3402 2.5276 -2.0078
H 1.3116 -1.0570 -1.4466
H -2.9715 -1.7679 -0.4435
C 0.3032 -2.8319 1.3569
C -1.6624 -1.5813 1.2117
N 0.4987 2.8477 0.1724
H 3.0477 3.0794 1.1685
H -0.3742 1.4176 -1.1547
C -1.8664 1.3161 1.1984
H -3.2381 2.9777 -0.3159
H 1.4138 -0.9809 1.1410
C -0.5159 0.6866 0.8543
H -0.1176 -4.9870 -0.6790
H -2.1635 1.0295 2.2175
H 4.7916 2.1672 -0.4009
H -4.6572 -0.1720 0.1562
H -0.2699 3.4603 -0.0626
H 3.9283 2.8520 -2.8636
H 0.5180 -2.6562 2.4215
C 1.0441 -4.0740 0.8935
H -4.5873 1.8952 -0.6620
C 1.3371 -1.9264 -0.7865
C 0.6311 -3.1111 -1.4350
H 2.0331 4.2276 -2.3625
H -3.7014 -2.2390 1.0852
H 3.1977 1.4493 -2.0767
H -1.7360 2.3988 1.2237
N 2.8677 2.7316 0.2379
H 1.6102 -4.9894 -0.9653
C -3.0540 -1.4957 0.6106
C 1.7265 3.4011 -0.3733
H -4.3093 2.4556 0.9989
C 3.9955 2.8582 -0.6731
H 0.7653 -4.9301 1.5117
H -1.5794 -3.5590 1.7880
C -0.6253 -0.7747 0.4251
C -3.8156 2.1378 0.0670
H 1.0203 -3.2797 -2.4397
N -2.9433 0.9895 0.2583
H 1.1838 2.6897 -2.3789

**CN1CC[C@H]2N[C@H]3CCCC[C@@H]3[C@H]2[C@@H](CN[C@H]2CCCN2)C1, C18H34N4**

Harmonic vibrations (cm^-1): 29, 33, 42, 71, 74, 89, 124, 135, 144, 166, 198, 214, 238, 250, 266, 276, 281, 312, 340, 346, 380, 394, 417, 430, 438, 451, 468, 489, 523, 536, 590, 603, 632, 653, 683, 734, 780, 793, 810, 835, 844, 855, 864, 868, 881, 901, 902, 917, 925, 940, 943, 950, 961, 966, 984, 998, 1003, 1045, 1058, 1063, 1072, 1078, 1086, 1094, 1108, 1109, 1122, 1131, 1135, 1145, 1150, 1157, 1161, 1170, 1180, 1180, 1216, 1218, 1228, 1233, 1242, 1243, 1247, 1261, 1266, 1271, 1291, 1300, 1305, 1310, 1317, 1324, 1330, 1336, 1346, 1350, 1358, 1366, 1370, 1373, 1377, 1382, 1384, 1389, 1399, 1404, 1406, 1411, 1414, 1426, 1432, 1448, 1462, 1477, 1483, 1486, 1489, 1489, 1492, 1494, 1498, 1501, 1505, 1506, 1512, 1514, 1521, 1531, 2908, 2911, 2923, 2946, 2971, 2971, 2976, 2992, 3001, 3007, 3007, 3010, 3013, 3017, 3022, 3035, 3056, 3057, 3063, 3068, 3068, 3073, 3075, 3078, 3078, 3082, 3084, 3106, 3109, 3124, 3126, 3450, 3467, 3532
Zero-point energy: 1367.0 kJ/mol
Entropy at 298.15 K (vibrations below 60 cm^-1 counted as 60): 608.2 J/(mol K)
Rotational constants (GHz): 0.342, 0.251, 0.189

56
C18H34N4
H 4.0041 0.0845 -2.0057
C 2.2701 -1.0905 -2.6330
C 0.5129 1.9193 2.3511
H -4.9342 -1.1832 -1.5505
H 2.5665 2.1427 1.7631
H -4.2456 -0.0514 -2.7312
C 2.5242 0.8726 3.5000
H -1.7452 0.3712 2.1280
H 2.5877 -1.2983 3.4336
H 2.7153 1.9117 -2.7062
H 2.1724 2.9877 3.2494
H 0.9745 -1.8740 0.9897
N 1.3857 -0.2981 -3.4962
C 0.3074 0.5923 1.6459
H -2.6734 -2.8643 -1.4207
H 1.9837 1.8390 -1.1039
C 2.2569 -0.4679 2.8087
C 2.9534 -0.0314 -1.7484
C 0.8889 0.7923 -2.6821
C -3.0102 0.3165 -0.4648
H -1.3474 2.0175 -1.7095
H 0.1840 2.7612 1.7365
C -0.9874 -1.4187 1.2382
H -0.0326 2.0641 -0.5522
H -3.6783 0.0363 0.3691
H 2.9792 -1.6476 -3.2425
C 2.1731 1.2710 -2.0128
H 0.4460 1.5610 -3.3298
H -1.0017 -3.2215 0.1580
H -0.0857 1.9402 3.2684
H 0.6379 -0.8497 -3.8960
N -2.8403 -0.8121 -1.3804
H -3.5218 1.0991 -1.0284
H 2.9004 -0.3176 -0.6993
H -1.7298 -1.8032 1.9443
H 0.9264 0.5714 0.7399
H -3.3399 -2.2475 0.0898
H -3.9260 -1.7827 -2.8810
C 0.7793 -0.5699 2.5068
H 3.5925 0.9937 3.6841
N 0.3471 -1.7622 1.7830
C -2.5709 -2.0675 -0.6827
C -1.1035 0.1517 1.2665
C -0.7714 1.3987 -1.0014
H 1.7203 -1.8019 -2.0098
H -0.4393 -1.8473 -0.7895
C -1.7292 0.9333 0.0974
H -0.7759 -0.2452 -2.1305
C -4.0526 -0.9656 -2.1730
C -1.1875 -2.1677 -0.0655
H 2.8189 -0.5188 1.8691
H 0.2277 -0.5441 3.4570
N -0.0661 0.3223 -1.6767
C 1.9982 2.0638 2.6955
H -2.0749 1.8708 0.5509
H 2.0362 0.8636 4.4793

**CN1CCC[C@H](Cl)[C@H](C#N)C[C@H]1F, C9H14ClFN2**

Harmonic vibrations (cm^-1): 64, 67, 106, 116, 137, 181, 198, 209, 239, 266, 288, 330, 345, 380, 420, 433, 496, 537, 619, 635, 676, 729, 773, 785, 842, 887, 903, 921, 967, 1021, 1047, 1064, 1092, 1108, 1129, 1152, 1156, 1190, 1223, 1238, 1245, 1279, 1306, 1318, 1330, 1352, 1362, 1387, 1388, 1401, 1410, 1421, 1452, 1483, 1487, 1492, 1498, 1500, 1523, 1526, 2293, 3005, 3026, 3038, 3066, 3069, 3075, 3079, 3083, 3089, 3091, 3108, 3121, 3124, 3128
Zero-point energy: 595.3 kJ/mol
Entropy at 298.15 K (vibrations below 60 cm^-1 counted as 60): 472.0 J/(mol K)
Rotational constants (GHz): 1.049, 0.514, 0.450

27
C9H14ClFN2
C -0.0039 -1.3006 -1.5606
C -1.0634 1.3026 0.8961
N 0.0524 -0.8769 0.8573
C -0.7557 -1.3884 -0.2376
C 1.2418 2.0505 0.3988
C -0.1161 1.9275 -0.1436
H -1.1348 1.0987 -1.8384
H 1.1317 0.0395 -2.7682
H -1.3165 2.0655 1.6306
H -0.7117 -1.4504 -2.3793
H 1.6072 0.0601 -1.0841
H 0.2087 -2.5938 2.1001
Cl 0.4831 2.5462 -2.6833
H -0.4731 2.9447 -0.3080
H 0.7259 -2.1092 -1.6300
C -0.1000 1.2740 -1.5460
H 0.2407 0.4363 2.3846
H 1.4319 -2.4355 0.8259
H -1.9965 1.0269 0.4065
C -0.5094 0.1154 1.6628
F -1.5962 -0.3628 2.4500
C 0.7467 0.0164 -1.7507
C 0.8338 -1.8838 1.5493
H -1.0608 -2.4196 -0.0388
H 1.5139 -1.3967 2.2454
N 2.2988 2.1277 0.8613
H -1.6783 -0.8144 -0.3001

**CN1CCC[C@H](Cl)[C@H](C#N)C[C@@H]1F, C9H14ClFN2**

Harmonic vibrations (cm^-1): 64, 88, 107, 121, 143, 185, 196, 213, 230, 260, 322, 332, 348, 375, 419, 460, 514, 571, 578, 628, 647, 713, 762, 810, 849, 878, 897, 966, 987, 1023, 1047, 1064, 1080, 1107, 1135, 1150, 1158, 1172, 1217, 1244, 1260, 1273, 1301, 1324, 1340, 1344, 1368, 1377, 1396, 1402, 1419, 1422, 1446, 1474, 1480, 1491, 1497, 1499, 1524, 1531, 2292, 3006, 3030, 3038, 3041, 3049, 3065, 3082, 3086, 3087, 3092, 3099, 3123, 3126, 3138
Zero-point energy: 595.6 kJ/mol
Entropy at 298.15 K (vibrations below 60 cm^-1 counted as 60): 468.1 J/(mol K)
Rotational constants (GHz): 0.931, 0.574, 0.441

27
C9H14ClFN2
H 2.1575 1.8005 -0.4073
Cl 1.7848 -2.0478 1.2017
C -1.4264 -0.2495 -0.9642
H 2.1814 0.9219 1.8821
C -0.7811 1.9263 -1.7624
H -2.0351 -1.9894 0.0622
H -0.8234 1.7502 -2.8419
H -2.3689 0.2361 -0.7059
H -1.2408 0.0101 1.6226
C 0.9285 0.2551 -1.2778
H 0.8513 -0.6470 2.7816
C 1.9024 0.7552 -0.2207
C -1.1973 -1.9129 2.3753
F -1.6652 -0.8531 -2.2265
C 0.7739 -0.6514 1.6965
N -1.5787 -2.6822 3.1497
C 1.3646 0.6712 1.2041
H -0.3641 -2.0466 -0.4241
C -1.1285 -1.3918 -0.0115
H 1.2547 0.5663 -2.2737
H -0.0443 2.7034 -1.5659
H 2.8293 0.1865 -0.3034
H 0.9352 -0.8316 -1.2840
N -0.4265 0.7305 -1.0190
C -0.7210 -0.9257 1.3955
H -1.7524 2.2885 -1.4291
H 0.5901 1.4269 1.3461

**CN1CCC[C@H]([N+](=O)[O-])[C@]1(C)/C=N/O, C8H15N3O3**

Harmonic vibrations (cm^-1): 39, 62, 84, 127, 153, 179, 183, 207, 236, 260, 293, 319, 338, 364, 395, 404, 409, 412, 455, 515, 532, 561, 620, 726, 752, 800, 840, 874, 912, 937, 956, 965, 978, 989, 1019, 1072, 1087, 1126, 1132, 1152, 1179, 1187, 1220, 1241, 1269, 1290, 1306, 1310, 1323, 1363, 1384, 1392, 1408, 1411, 1417, 1443, 1463, 1489, 1490, 1500, 1509, 1515, 1522, 1528, 1605, 1690, 2950, 2986, 3048, 3059, 3060, 3084, 3098, 3098, 3109, 3126, 3138, 3142, 3147, 3167, 3841
Zero-point energy: 639.9 kJ/mol
Entropy at 298.15 K (vibrations below 60 cm^-1 counted as 60): 486.2 J/(mol K)
Rotational constants (GHz): 0.770, 0.686, 0.502

29
C8H15N3O3
O -2.5744 -1.5223 0.4459
C -0.3273 0.8964 1.8793
O -2.5979 2.1841 -1.3410
H -1.3540 0.2236 -1.4089
H -1.2602 0.5766 2.3391
H 1.5893 -2.2239 -2.0242
H 2.6318 1.9189 -0.3938
O -1.7136 -2.0311 2.3701
C 1.5291 -0.2289 -1.2268
C -0.2695 -1.2923 0.6937
C -0.1525 0.2396 0.5141
N -1.6307 -1.6457 1.2136
H 0.9737 2.4215 -0.7703
N 1.2334 0.4527 0.0329
C 0.0094 -2.0937 -0.5648
N -1.7689 1.8562 -0.2607
H -3.0169 2.9952 -1.0446
C -1.1679 0.7563 -0.4815
H 2.5549 0.0249 -1.4916
C 1.5971 1.8610 -0.0625
H -0.7475 -1.8741 -1.3170
C 1.3974 -1.7320 -1.0709
H -0.0610 -3.1576 -0.3366
H 2.1501 -2.0771 -0.3602
H 1.5315 2.3392 0.9098
H -0.3649 1.9772 1.7983
H 0.8925 0.1260 -2.0517
H 0.4139 -1.5747 1.4904
H 0.5034 0.6040 2.5198